**Bond dissociation enthalpies of CC(CN(C)C)C1CCC(C=O)C1, calculated (isolated molecules, 298.15 K, ±2 kJ/mol)**

bond,radicals formed,bond dissociation enthalpy (kJ/mol)
C-C,[CH3] (methyl radical) + CN(C)C[CH]C1CCC(C=O)C1,367.8
C-C,C[CH]C1CCC(C=O)C1 + [CH2]N(C)C,332.8
C-N,[CH2]C(C)C1CCC(C=O)C1 + C[N]C,333.4
C-N,C[N]CC(C)C1CCC(C=O)C1 + [CH3] (methyl radical),325.5
C-C,C[CH]CN(C)C + O=CC1C[CH]CC1,354.8
C-C,CC(CN(C)C)C1C[CH]CC1 + [CH]=O (formyl radical),338.3
C-H,[CH2]C(CN(C)C)C1CCC(C=O)C1 + [H] (hydrogen atom),426.1
C-H,C[C](CN(C)C)C1CCC(C=O)C1 + [H] (hydrogen atom),404.5
C-H,CC([CH]N(C)C)C1CCC(C=O)C1 + [H] (hydrogen atom),385.9
C-H,[CH2]N(C)CC(C)C1CCC(C=O)C1 + [H] (hydrogen atom),388.0
C-H,CC(CN(C)C)[C]1CCC(C=O)C1 + [H] (hydrogen atom),391.5
C-H,CC(CN(C)C)C1[CH]CC(C=O)C1 + [H] (hydrogen atom),407.9
C-H,CC(CN(C)C)C1C[CH]C(C=O)C1 + [H] (hydrogen atom),405.5
C-H,CC(CN(C)C)C1CC[C](C=O)C1 + [H] (hydrogen atom),361.9
C-H,CC(CN(C)C)C1CCC([C]=O)C1 + [H] (hydrogen atom),374.6
C-H,CC(CN(C)C)C1[CH]C(C=O)CC1 + [H] (hydrogen atom),405.2